Reaction enthalpies from bond strengths, computed (gas phase, 298.15 K, bond dissociation enthalpies in kJ/mol, from a machine-learned potential, ±2 kJ/mol)

O=Cc1ccc(Cl)s1 + O (water) → O=CO (formic acid) + Clc1cccs1 (2-chlorothiophene); broken C-C in O=Cc1ccc(Cl)s1 437.3, O-H in O (water) 496.4; formed C-O in O=CO (formic acid) 456.8, C-H in Clc1cccs1 (2-chlorothiophene) 492.6; ΔH 933.7 - 949.4 = -15.7 kJ/mol

O=C(CCO)c1cccc(C(F)(F)F)c1 + Cl (hydrogen chloride) → FC(F)(F)c1cccc(Cl)c1 + O=CCCO; broken C-C in O=C(CCO)c1cccc(C(F)(F)F)c1 414.2, Cl-H in Cl (hydrogen chloride) 431.1; formed C-Cl in FC(F)(F)c1cccc(Cl)c1 404.0, C-H in O=CCCO 376.6; ΔH 845.3 - 780.6 = 64.7 kJ/mol

S=C(CCl)OCc1ccco1 + C (methane) → CCC(=S)OCc1ccco1 + Cl (hydrogen chloride); broken C-Cl in S=C(CCl)OCc1ccco1 293.9, C-H in C (methane) 438.0; formed C-C in CCC(=S)OCc1ccco1 332.7, Cl-H in Cl (hydrogen chloride) 431.1; ΔH 731.9 - 763.8 = -31.9 kJ/mol